Reaction enthalpies from bond strengths (calculated, isolated molecules, 298.15 K, bond dissociation enthalpies in kJ/mol, ±3 kJ/mol):

COC(NC(=O)c1ccccc1)c1ccccc1 + chlorine, ClCl → hydrogen chloride, Cl + O=C(NC(OCCl)c1ccccc1)c1ccccc1
Broken: H-C in COC(NC(=O)c1ccccc1)c1ccccc1 407.2, Cl-Cl in chlorine, ClCl 242.0
Formed: H-Cl in hydrogen chloride, Cl 431.1, C-Cl in O=C(NC(OCCl)c1ccccc1)c1ccccc1 349.9
ΔH = 649.2 - 781.0 = -131.8 kJ/mol